Bonds broken and formed, calculated (gas phase, 298.15 K, bond dissociation enthalpies in kJ/mol, ±2 kJ/mol)

C=C(C)CC(=O)C=CO + CCl -> CC(=O)C=CO + C=C(C)CCl: ΔH -6.6 kJ/mol
  broken: C-C in C=C(C)CC(=O)C=CO 313.9, C-Cl in CCl 349.7
  formed: C-C in CC(=O)C=CO 371.8, C-Cl in C=C(C)CCl 298.4

C=CCC(=O)C=CO + N -> NC(=O)C=CO + C=CC: ΔH -40.9 kJ/mol
  broken: C-C in C=CCC(=O)C=CO 305.0, N-H in N 448.6
  formed: C-N in NC(=O)C=CO 428.9, C-H in C=CC 365.6

CC#CCC(=O)C=CO + Br -> CC#CBr + CC(=O)C=CO: ΔH 53.9 kJ/mol
  broken: C-C in CC#CCC(=O)C=CO 490.8, Br-H in Br 364.7
  formed: C-Br in CC#CBr 399.8, C-H in CC(=O)C=CO 401.8

CC(=O)C=C(N)O + Cl -> CCl + NC(O)=CC=O: ΔH 59.9 kJ/mol
  broken: C-C in CC(=O)C=C(N)O 376.4, Cl-H in Cl 431.1
  formed: C-Cl in CCl 349.7, C-H in NC(O)=CC=O 397.9

CC(=O)C=C(O)C#N + O -> OO + CC(=O)C=CC#N: ΔH 309.5 kJ/mol
  broken: O-C in CC(=O)C=C(O)C#N 464.3, O-H in O 496.4
  formed: O-O in OO 209.5, C-H in CC(=O)C=CC#N 441.7

CC(=O)C=C(O)C(C)=O + [H][H] -> CC(=O)C=CC(C)=O + O: ΔH -21.5 kJ/mol
  broken: C-O in CC(=O)C=C(O)C(C)=O 489.7, H-H in [H][H] 435.4
  formed: C-H in CC(=O)C=CC(C)=O 450.2, O-H in O 496.4

CC(=O)C=C(O)C(F)F + ClCl -> Cl + CC(=O)C=C(O)C(F)(F)Cl: ΔH -117.5 kJ/mol
  broken: H-C in CC(=O)C=C(O)C(F)F 389.7, Cl-Cl in ClCl 242.0
  formed: H-Cl in Cl 431.1, C-Cl in CC(=O)C=C(O)C(F)(F)Cl 318.1